## Reaction energies, calculated (gas phase, 298.15 K, ±4 kJ/mol)

reaction	type	reaction enthalpy (kJ/mol)	ΔG (kJ/mol)
CCc1cccc(C(C)C)c1C(F)(F)F + chlorine (ClCl) -> CCc1c(Cl)ccc(C(C)C)c1C(F)(F)F + hydrogen chloride (Cl)	chlorination of the aromatic ring	-117.6	-114.5
CCc1cccc(C(C)C)c1C(F)(F)F + nitric acid (O[N+](=O)[O-]) -> CCc1cc([N+](=O)[O-])cc(C(C)C)c1C(F)(F)F + water (O)	nitration of the aromatic ring with nitric acid	-125.0	-119.0
CCc1cccc(C(C)C)c1C(F)(F)F + chlorine (ClCl) -> CC(C)c1cccc(CCCl)c1C(F)(F)F + hydrogen chloride (Cl)	chlorination of a saturated carbon	-119.5	-116.9
CCc1cccc(C(C)C)c1C(F)(F)F + methane (C) -> ethane (CC) + Cc1cccc(C(C)C)c1C(F)(F)F	exchange of groups with methane	7.3	2.6
CCc1cccc(C(C)C)c1C(F)(F)F + chlorine (ClCl) -> CC(C)c1cccc(C(C)Cl)c1C(F)(F)F + hydrogen chloride (Cl)	chlorination of a saturated carbon	-118.4	-115.0
CCc1cccc(C(C)C)c1C(F)(F)F + chlorine (ClCl) -> CCc1ccc(Cl)c(C(C)C)c1C(F)(F)F + hydrogen chloride (Cl)	chlorination of the aromatic ring	-103.5	-100.9
CCc1cccc(C(C)C)c1C(F)(F)F + methane (C) -> ethane (CC) + CCc1cccc(CC)c1C(F)(F)F	exchange of groups with methane	12.5	7.9
CCc1cccc(C(C)C)c1C(F)(F)F + nitric acid (O[N+](=O)[O-]) -> CCc1ccc([N+](=O)[O-])c(C(C)C)c1C(F)(F)F + water (O)	nitration of the aromatic ring with nitric acid	-93.1	-85.9